Distorted molecules, calculated positions (Å), displacements from the relaxed shape (Å), forces (eV/Å, ±0.009) and work on the way back, half of force times distance (eV). Atoms in the order of the SMILES, hydrogens last

# CN(C)N(C(=O)O)c1ccc([N+](=O)[O-])cc1

{"atoms": ["C", "N", "C", "N", "C", "O", "O", "C", "C", "C", "C", "N", "O", "O", "C", "C", "H", "H", "H", "H", "H", "H", "H", "H", "H", "H", "H"],
 "positions": [[-2.447, 0.871, -1.353], [-1.22, 1.358, -0.704], [-1.173, 2.781, -0.494], [-0.923, 0.626, 0.354], [-1.661, 0.758, 1.572], [-2.625, 1.372, 1.689], [-1.085, 0.112, 2.602], [0.243, -0.282, 0.246], [0.228, -1.605, 0.839], [1.338, -2.393, 0.609], [2.382, -1.927, -0.203], [3.572, -2.759, -0.389], [3.608, -3.813, 0.03], [4.438, -2.347, -1.092], [2.313, -0.633, -0.787], [1.257, 0.166, -0.568], [-2.427, -0.142, -1.606], [-2.572, 1.524, -2.253], [-3.384, 1.156, -0.736], [-0.238, 3.038, 0.072], [-1.178, 3.387, -1.405], [-1.895, 3.163, 0.165], [-1.615, 0.258, 3.32], [-0.544, -1.896, 1.353], [1.383, -3.352, 1.038], [3.206, -0.24, -1.374], [1.242, 1.12, -0.956]],
 "displacements": [[0.029, -0.067, -0.007], [0.007, -0.006, 0.022], [-0.004, -0.015, -0.037], [-0.017, 0.045, -0.044], [-0.017, 0.032, 0.027], [0.023, -0.021, 0.058], [0.026, 0.045, 0.007], [0.03, -0.005, 0.01], [-0.015, -0.051, 0.042], [-0.003, -0.018, 0.013], [-0.011, -0.015, -0.026], [0.02, 0.021, 0.004], [0.064, 0.069, -0.109], [-0.022, 0.006, 0.001], [-0.063, 0.023, -0.027], [-0.02, 0.003, -0.015], [-0.018, -0.018, -0.036], [0.01, 0.042, 0.029], [-0.037, 0.029, -0.021], [-0.029, 0.009, 0.072], [0.051, 0.077, 0.01], [0.078, 0.017, -0.027], [0.086, -0.005, -0.012], [0.044, 0.013, -0.031], [0.0, 0.015, 0.022], [-0.005, 0.092, -0.014], [0.013, -0.017, 0.055]],
 "forces": [[-1.646, 4.064, 0.262], [-1.308, 0.531, -2.528], [2.134, 0.835, 0.434], [1.687, -2.863, 4.258], [4.442, -2.417, -1.739], [-4.378, 2.923, 0.209], [2.613, -0.999, -2.812], [-2.455, -0.385, 0.812], [4.263, 3.862, -3.888], [0.397, 0.756, -0.652], [-0.844, 1.423, 0.278], [-1.502, 4.657, -2.361], [-0.795, -7.281, 4.003], [2.278, 2.484, -2.005], [3.589, -1.66, -0.702], [-0.769, -0.985, 1.091], [0.28, -1.447, -0.234], [0.173, -0.877, 0.341], [1.356, -0.846, -0.61], [-0.402, -0.442, -0.809], [-0.031, -0.561, -0.071], [-1.673, 0.315, 0.728], [-2.136, 0.609, 2.856], [-3.908, -1.61, 2.791], [0.206, -1.066, 0.353], [-1.335, -0.831, 0.806], [-0.238, 1.811, -0.811]],
 "work": [[0.161], [0.034], [0.019], [0.172], [0.1], [0.075], [-0.002], [0.032], [0.212], [0.012], [0.01], [-0.029], [0.495], [0.019], [0.123], [0.002], [-0.015], [0.013], [0.031], [0.025], [0.023], [0.072], [0.111], [0.14], [0.004], [0.041], [0.039]]}

Sum of the work: 1.917 eV. Energy above the relaxed shape: 1.825 eV

# FC(F)[C@H]1COCO1

{"atoms": ["F", "C", "F", "C", "C", "O", "C", "O", "H", "H", "H", "H", "H", "H"],
 "positions": [[1.731, -0.049, -1.868], [0.333, -0.174, -1.621], [-0.213, 1.01, -1.73], [0.296, -0.648, -0.174], [0.855, 0.299, 0.874], [-0.211, 0.291, 1.831], [-1.345, 0.199, 1.082], [-1.095, -0.876, 0.215], [-0.14, -0.922, -2.381], [0.811, -1.679, -0.12], [1.73, -0.005, 1.297], [0.995, 1.321, 0.356], [-1.559, 1.108, 0.599], [-2.095, -0.151, 1.731]],
 "displacements": [[0.034, 0.022, 0.069], [-0.048, 0.015, -0.006], [-0.034, -0.031, 0.009], [0.026, 0.031, 0.015], [0.014, -0.019, 0.036], [-0.029, -0.107, 0.012], [0.018, -0.02, -0.013], [0.0, -0.06, 0.051], [-0.043, -0.072, -0.047], [0.065, -0.023, 0.007], [-0.018, 0.031, -0.019], [-0.024, 0.028, -0.025], [0.077, -0.027, 0.037], [0.058, -0.045, -0.033]],
 "forces": [[-1.546, -0.009, -0.334], [1.522, -2.412, -0.02], [-0.514, 1.246, -0.487], [-0.395, -3.149, -0.472], [-2.802, 2.35, -2.095], [1.988, 1.022, 0.829], [0.128, -1.795, 0.598], [1.134, 0.484, -1.204], [1.013, 1.437, 1.328], [-0.766, 1.587, -0.245], [2.176, -0.827, 1.239], [-0.209, -1.203, 1.137], [-0.427, 1.199, -0.962], [-1.301, 0.071, 0.688]],
 "work": [[0.038], [0.055], [0.013], [0.057], [0.08], [0.079], [-0.015], [0.045], [0.105], [0.044], [0.044], [0.029], [0.05], [0.051]]}

Sum of the work: 0.673 eV. Energy above the relaxed shape: 0.676 eV

# C=CC[C@](N)(C#N)[S@](C)=O

{"atoms": ["C", "C", "C", "C", "N", "C", "N", "S", "C", "O", "H", "H", "H", "H", "H", "H", "H", "H", "H", "H"],
 "positions": [[3.051, -0.723, -0.814], [2.294, -0.026, 0.028], [1.008, -0.654, 0.583], [-0.248, 0.097, 0.064], [-0.336, -0.108, -1.338], [-0.285, 1.497, 0.499], [-0.311, 2.602, 0.784], [-1.723, -0.81, 0.85], [-3.004, 0.251, 0.205], [-1.593, -0.567, 2.301], [2.843, -1.74, -1.147], [3.951, -0.283, -1.18], [2.483, 0.965, 0.356], [0.905, -1.699, 0.295], [0.975, -0.576, 1.722], [-0.86, 0.662, -1.814], [0.581, -0.13, -1.776], [-2.808, 1.288, 0.564], [-3.891, -0.097, 0.593], [-3.032, 0.212, -0.87]],
 "displacements": [[-0.013, -0.005, -0.021], [0.033, 0.047, -0.025], [0.013, 0.004, -0.013], [-0.005, 0.026, 0.004], [0.031, -0.007, 0.029], [-0.032, 0.023, 0.005], [0.0, 0.009, -0.002], [-0.036, -0.002, 0.002], [-0.022, -0.012, -0.008], [0.016, -0.011, -0.001], [-0.002, -0.011, -0.032], [-0.017, -0.023, -0.011], [-0.024, 0.03, -0.01], [0.0, 0.007, -0.008], [0.007, 0.026, 0.037], [0.022, 0.006, -0.019], [0.029, 0.004, 0.016], [0.001, 0.009, 0.001], [0.018, 0.026, -0.039], [-0.018, 0.013, 0.002]],
 "forces": [[0.291, 0.159, -0.063], [-1.739, -1.935, 0.27], [0.038, 1.218, 1.494], [0.179, -0.794, 0.525], [-0.909, 1.256, -1.674], [0.291, -1.936, -0.493], [-0.125, 1.868, 0.495], [0.947, -0.055, -0.188], [1.915, 1.813, -0.084], [-0.316, 0.071, 0.081], [-0.178, 0.297, 0.277], [0.494, 0.151, -0.307], [0.469, 0.72, 0.06], [0.073, 0.001, -0.049], [0.137, -0.208, -1.407], [0.581, -1.038, 0.606], [-0.044, -0.038, 0.218], [-0.212, -0.675, -0.249], [-1.993, -0.772, 0.889], [0.102, -0.106, -0.399]],
 "work": [[0.002], [0.078], [0.007], [0.01], [0.043], [0.028], [-0.008], [0.017], [0.032], [0.003], [0.006], [0.004], [-0.005], [0.0], [0.028], [0.002], [-0.001], [0.003], [0.045], [0.002]]}

Sum of the work: 0.296 eV. Energy above the relaxed shape: 0.296 eV

# BrCSSCc1ccccc1

{"atoms": ["Br", "C", "S", "S", "C", "C", "C", "C", "C", "C", "C", "H", "H", "H", "H", "H", "H", "H", "H", "H"],
 "positions": [[-1.116, 3.663, 0.182], [-0.481, 2.275, -0.919], [-1.679, 1.411, -1.88], [-2.786, 0.389, -0.475], [-1.816, -1.213, -0.352], [-0.467, -0.957, 0.095], [0.594, -1.068, -0.773], [1.95, -0.84, -0.425], [2.191, -0.435, 0.904], [1.117, -0.345, 1.811], [-0.151, -0.647, 1.414], [0.084, 1.584, -0.266], [0.246, 2.679, -1.679], [-1.901, -1.717, -1.283], [-2.434, -1.744, 0.43], [0.41, -1.38, -1.839], [2.753, -0.89, -1.137], [3.191, -0.23, 1.169], [1.33, -0.058, 2.82], [-0.99, -0.523, 2.177]],
 "displacements": [[0.023, -0.029, -0.005], [-0.033, 0.02, 0.005], [0.015, 0.019, 0.005], [-0.016, 0.0, 0.017], [0.04, -0.023, -0.021], [-0.025, 0.034, -0.016], [-0.008, 0.021, 0.033], [0.039, -0.027, -0.006], [0.006, 0.002, 0.014], [-0.03, 0.004, -0.005], [0.005, -0.024, -0.014], [0.0, 0.003, -0.004], [0.017, -0.031, -0.037], [0.007, -0.001, -0.002], [0.003, -0.001, 0.022], [0.023, -0.01, -0.01], [0.041, -0.002, 0.004], [-0.009, -0.011, -0.022], [-0.026, 0.002, -0.017], [-0.026, 0.007, 0.036]],
 "forces": [[-0.368, 0.806, 0.501], [2.088, -0.707, -0.555], [-0.849, -0.475, -0.034], [0.544, -0.178, -0.486], [-2.432, 0.538, 1.442], [1.546, -0.468, 0.472], [1.332, -0.643, -2.552], [-1.502, 0.633, 1.577], [-1.023, -0.559, -1.243], [1.573, -0.068, -0.404], [-2.402, 0.664, 1.543], [-0.386, 0.395, -0.383], [-0.776, -0.179, 0.792], [0.059, -0.396, -0.71], [0.684, 0.327, -0.801], [-0.007, 0.404, 1.209], [0.012, -0.168, -0.188], [0.824, 0.286, 0.59], [-0.066, 0.087, 0.375], [1.148, -0.3, -1.148]],
 "work": [[0.017], [0.043], [0.011], [0.008], [0.07], [0.031], [0.054], [0.043], [0.012], [0.023], [0.025], [-0.001], [0.018], [-0.001], [0.008], [0.008], [0.0], [0.012], [0.002], [0.037]]}

Sum of the work: 0.420 eV. Energy above the relaxed shape: 0.424 eV

# COC/C=C/c1cccc(P(C)C)c1

{"atoms": ["C", "O", "C", "C", "C", "C", "C", "C", "C", "C", "P", "C", "C", "C", "H", "H", "H", "H", "H", "H", "H", "H", "H", "H", "H", "H", "H", "H", "H", "H", "H"],
 "positions": [[2.108, -0.554, 4.472], [2.052, 0.955, 4.291], [2.581, 1.253, 3.087], [1.589, 0.961, 1.961], [1.919, 0.247, 0.961], [1.045, -0.141, -0.213], [1.51, -1.1, -1.134], [0.769, -1.476, -2.189], [-0.508, -0.882, -2.378], [-1.044, 0.098, -1.425], [-2.72, 0.822, -1.578], [-2.685, 1.283, -3.329], [-3.742, -0.607, -1.704], [-0.29, 0.338, -0.408], [1.72, -0.797, 5.562], [1.384, -1.06, 3.769], [3.107, -0.94, 4.353], [3.517, 0.86, 2.88], [2.541, 2.406, 3.195], [0.556, 1.396, 2.076], [2.957, -0.163, 0.876], [2.547, -1.494, -1.01], [1.026, -2.237, -2.903], [-1.186, -1.261, -3.229], [-3.631, 1.728, -3.533], [-2.42, 0.493, -4.068], [-1.927, 2.026, -3.515], [-4.746, -0.343, -1.939], [-3.45, -1.323, -2.535], [-3.767, -1.259, -0.766], [-0.567, 1.174, 0.317]],
 "displacements": [[0.059, -0.013, -0.043], [0.008, 0.092, -0.085], [0.073, -0.026, -0.018], [0.034, 0.021, -0.041], [0.021, 0.049, 0.018], [0.006, 0.024, -0.022], [0.01, 0.0, -0.018], [0.057, 0.008, 0.009], [0.04, 0.049, -0.007], [-0.011, 0.077, 0.039], [-0.042, 0.007, 0.035], [-0.022, -0.017, 0.057], [0.005, 0.071, 0.027], [-0.058, -0.054, -0.02], [-0.002, -0.037, 0.035], [0.011, -0.039, -0.034], [0.051, 0.005, -0.012], [0.026, 0.018, -0.016], [-0.083, 0.046, 0.012], [0.007, 0.069, -0.034], [0.046, 0.029, -0.024], [0.063, 0.04, -0.024], [-0.059, -0.025, 0.001], [-0.034, -0.025, -0.015], [0.015, 0.037, 0.115], [0.01, 0.027, -0.018], [0.004, -0.064, 0.022], [0.023, 0.019, 0.005], [-0.029, 0.042, -0.023], [-0.022, -0.06, 0.009], [0.04, 0.034, 0.017]],
 "forces": [[-2.597, 0.97, 1.774], [-0.169, -4.346, 2.724], [-3.318, 4.451, -1.59], [-1.176, 2.373, 3.457], [0.9, -2.927, -4.655], [-0.041, -0.714, 0.014], [2.577, 1.001, 2.404], [-3.571, 0.295, -2.02], [-1.131, -0.321, -0.227], [-1.885, -3.228, -5.166], [1.178, 1.054, 0.37], [0.91, -0.491, -0.794], [0.026, -3.641, 0.125], [3.931, 3.456, 5.659], [0.921, 0.743, -2.202], [0.898, 0.651, 0.528], [0.379, 0.129, -0.142], [2.029, -0.706, -0.3], [1.022, -1.446, -0.758], [1.221, -0.493, 0.0], [-0.911, 0.342, 0.173], [-0.946, 0.251, -0.013], [0.495, -0.118, -0.016], [1.299, 0.746, 1.349], [-0.778, 0.231, -0.523], [-0.599, 0.152, 0.668], [0.209, 0.543, 0.249], [-0.876, 0.442, 0.013], [-0.042, 0.793, 0.8], [0.076, 1.117, -1.055], [-0.027, -1.307, -0.844]],
 "work": [[0.121], [0.316], [0.165], [0.066], [0.104], [0.009], [0.009], [0.11], [0.03], [0.215], [0.015], [0.028], [0.128], [0.264], [0.053], [0.017], [-0.011], [-0.022], [0.08], [0.013], [0.018], [0.025], [0.013], [0.042], [0.032], [0.007], [0.014], [0.006], [-0.008], [0.039], [0.03]]}

Sum of the work: 1.925 eV. Energy above the relaxed shape: 1.923 eV